# Computed reaction thermochemistry (isolated molecules, 298.15 K, ±0.6 kcal/mol)

reaction	type	heat of reaction (kcal/mol)	ΔG (kcal/mol)
COC(C)(OC)OC + chlorine, ClCl = COC(CCl)(OC)OC + hydrogen chloride, Cl	chlorination of a saturated carbon	-25.8	-24.7
COC(C)(OC)OC + chlorine, ClCl = COC(C)(OC)OCCl + hydrogen chloride, Cl	chlorination of a saturated carbon	-31.4	-30.3
CCC=NCN(C)C + chlorine, ClCl = CN(C)CN=CCCCl + hydrogen chloride, Cl	chlorination of a saturated carbon	-27.6	-26.9
CCC=NCN(C)C + hydrogen, [H][H] = CCCNCN(C)C	hydrogenation of the C=N bond	-19.9	-11.4
FC1CN(F)CCO1 + chlorine, ClCl = FN1CCOC(F)(Cl)C1 + hydrogen chloride, Cl	chlorination of a saturated carbon	-31.2	-30.4
FC1CN(F)CCO1 + chlorine, ClCl = FC1CN(F)CC(Cl)O1 + hydrogen chloride, Cl	chlorination of a saturated carbon	-28.2	-27.7